Relaxed molecules: calculated positions (Å); atoms in the order of the SMILES, hydrogens last

32
C13H18O
C -0.832 4.595 0.584
C -0.891 3.095 0.641
C -1.741 2.375 -0.200
C -1.772 0.987 -0.167
C -0.955 0.269 0.707
C -0.969 -1.235 0.707
C -0.306 -1.824 -0.541
C -0.452 -3.324 -0.569
O -0.903 -3.985 0.337
C 1.172 -1.412 -0.717
C 2.066 -1.979 0.381
C 1.712 -1.785 -2.095
C -0.114 0.988 1.553
C -0.084 2.379 1.522
H -1.762 5.011 0.201
H -0.649 5.019 1.570
H -0.026 4.927 -0.072
H -2.389 2.909 -0.882
H -2.450 0.454 -0.822
H -1.996 -1.600 0.751
H -0.475 -1.617 1.598
H -0.838 -1.457 -1.430
H -0.113 -3.822 -1.494
H 1.188 -0.323 -0.640
H 2.059 -3.071 0.371
H 3.095 -1.652 0.234
H 1.752 -1.656 1.372
H 2.703 -1.355 -2.238
H 1.809 -2.865 -2.215
H 1.066 -1.413 -2.890
H 0.521 0.456 2.250
H 0.575 2.914 2.195

Bonds of each atom but hydrogen, with their lengths:
C1: C2 1.502, H15 1.088, H16 1.089, H17 1.091
C2: C1 1.502, C3 1.396, C14 1.393
C3: C2 1.396, C4 1.389, H18 1.082
C4: C3 1.389, C5 1.395, H19 1.083
C5: C4 1.395, C6 1.504, C13 1.393
C6: C5 1.504, C7 1.531, H20 1.091, H21 1.088
C7: C6 1.531, C8 1.507, C10 1.544, H22 1.099
C8: C7 1.507, O9 1.209, H23 1.104
O9: C8 1.209
C10: C7 1.544, C11 1.525, C12 1.526, H24 1.092
C11: C10 1.525, H25 1.092, H26 1.090, H27 1.089
C12: C10 1.526, H28 1.090, H29 1.091, H30 1.090
C13: C5 1.393, C14 1.392, H31 1.083
C14: C2 1.393, C13 1.392, H32 1.083

Double bond: C8=O9
Aromatic bonds: C2:C3, C2:C14, C3:C4, C4:C5, C5:C13, C13:C14

SMILES: Cc1ccc(C[C@H](C=O)C(C)C)cc1

30
C12H15NO2
C -1.341 -0.155 1.549
N -1.420 -1.595 1.531
C -2.748 -2.153 1.436
C -0.352 -2.404 1.242
C 0.883 -2.106 0.775
C 1.371 -0.860 0.172
C 2.634 -0.355 0.506
C 3.118 0.804 -0.085
C 2.354 1.481 -1.032
C 1.111 0.979 -1.403
C 0.260 1.692 -2.428
C -0.879 2.391 -1.735
O -1.942 1.894 -1.468
O -0.562 3.655 -1.390
C 0.634 -0.187 -0.807
H -1.564 0.307 0.582
H -2.062 0.216 2.278
H -0.344 0.149 1.855
H -2.711 -3.220 1.652
H -3.186 -2.019 0.441
H -3.402 -1.673 2.164
H -0.541 -3.439 1.505
H 1.601 -2.914 0.836
H 3.229 -0.873 1.247
H 4.090 1.185 0.192
H 2.726 2.389 -1.487
H -0.172 0.977 -3.125
H 0.857 2.419 -2.975
H -1.323 4.004 -0.909
H -0.321 -0.590 -1.119

Bonds of each atom but hydrogen, with their lengths:
C1: N2 1.442, H16 1.095, H17 1.090, H18 1.086
N2: C1 1.442, C3 1.444, C4 1.371
C3: N2 1.444, H19 1.089, H20 1.095, H21 1.090
C4: N2 1.371, C5 1.354, H22 1.084
C5: C4 1.354, C6 1.468, H23 1.083
C6: C5 1.468, C7 1.401, C15 1.398
C7: C6 1.401, C8 1.388, H24 1.082
C8: C7 1.388, C9 1.392, H25 1.080
C9: C8 1.392, C10 1.391, H26 1.082
C10: C9 1.391, C11 1.511, C15 1.394
C11: C10 1.511, C12 1.505, H27 1.088, H28 1.088
C12: C11 1.505, O13 1.203, O14 1.348
O13: C12 1.203
O14: C12 1.348, H29 0.966
C15: C6 1.398, C10 1.394, H30 1.082

Double bonds: C4=C5, C12=O13
Aromatic bonds: C6:C7, C6:C15, C7:C8, C8:C9, C9:C10, C10:C15

SMILES: CN(C)/C=C\c1cccc(CC(=O)O)c1

25
C8H14BrNO
C 2.078 0.886 -0.492
C 0.947 1.514 -0.818
C 0.689 2.018 -2.207
C -0.150 1.724 0.191
C -1.441 0.976 -0.161
C -1.201 -0.512 -0.310
Br -2.879 -1.354 -0.975
N -0.780 -1.119 0.896
C 0.059 -2.211 0.894
C 0.254 -2.866 2.237
O 0.600 -2.607 -0.116
H 2.243 0.513 0.510
H 2.861 0.723 -1.219
H -0.152 1.496 -2.668
H 0.434 3.080 -2.192
H 1.559 1.880 -2.843
H 0.200 1.409 1.175
H -0.388 2.789 0.255
H -1.861 1.351 -1.093
H -2.194 1.144 0.612
H -0.474 -0.754 -1.077
H -1.315 -0.933 1.727
H -0.356 -3.767 2.270
H -0.029 -2.221 3.067
H 1.294 -3.158 2.336

Bonds of each atom but hydrogen, with their lengths:
C1: C2 1.334, H12 1.082, H13 1.081
C2: C1 1.334, C3 1.500, C4 1.505
C3: C2 1.500, H14 1.092, H15 1.092, H16 1.086
C4: C2 1.505, C5 1.533, H17 1.091, H18 1.093
C5: C4 1.533, C6 1.515, H19 1.089, H20 1.092
C6: C5 1.515, Br7 1.992, N8 1.414, H21 1.084
Br7: C6 1.992
N8: C6 1.414, C9 1.377, H22 1.006
C9: N8 1.377, C10 1.507, O11 1.212
C10: C9 1.507, H23 1.089, H24 1.089, H25 1.085
O11: C9 1.212

Double bonds: C1=C2, C9=O11

SMILES: C=C(C)CC[C@H](Br)NC(C)=O

20
C6H12ClN
C -2.444 -0.219 -1.757
C -1.194 -0.671 -1.685
C -0.671 -1.547 -0.588
C 0.486 -0.890 0.155
Cl 1.220 -2.109 1.262
C 0.069 0.328 0.958
C 1.241 1.111 1.526
N 2.070 1.631 0.438
H -3.174 -0.466 -0.997
H -2.773 0.401 -2.579
H -0.488 -0.403 -2.465
H -0.315 -2.488 -1.009
H -1.467 -1.784 0.120
H 1.284 -0.619 -0.533
H -0.507 0.978 0.294
H -0.597 0.014 1.763
H 0.855 1.892 2.189
H 1.859 0.448 2.132
H 2.942 1.993 0.797
H 1.602 2.401 -0.021

Bonds of each atom but hydrogen, with their lengths:
C1: C2 1.331, H9 1.082, H10 1.081
C2: C1 1.331, C3 1.498, H11 1.086
C3: C2 1.498, C4 1.524, H12 1.091, H13 1.091
C4: C3 1.524, Cl5 1.803, C6 1.517, H14 1.088
Cl5: C4 1.803
C6: C4 1.517, C7 1.520, H15 1.093, H16 1.091
C7: C6 1.520, N8 1.463, H17 1.095, H18 1.090
N8: C7 1.463, H19 1.010, H20 1.011

Double bond: C1=C2

SMILES: C=CC[C@H](Cl)CCN

21
C6H13FO
C 1.009 -0.335 1.447
C 0.072 -0.696 0.298
C 0.552 -1.976 -0.380
C -1.349 -0.889 0.822
C 0.087 0.404 -0.751
O -0.373 1.625 -0.173
C -0.258 2.699 -1.008
F -1.160 2.612 -2.057
H 2.033 -0.211 1.088
H 1.008 -1.124 2.199
H 0.700 0.594 1.923
H 1.562 -1.857 -0.774
H 0.565 -2.800 0.334
H -0.107 -2.256 -1.203
H -1.375 -1.705 1.545
H -2.032 -1.136 0.008
H -1.711 0.014 1.308
H -0.558 0.134 -1.590
H 1.106 0.551 -1.129
H 0.733 2.760 -1.466
H -0.502 3.590 -0.438

Bonds of each atom but hydrogen, with their lengths:
C1: C2 1.526, H9 1.092, H10 1.090, H11 1.089
C2: C1 1.526, C3 1.526, C4 1.527, C5 1.520
C3: C2 1.526, H12 1.091, H13 1.090, H14 1.091
C4: C2 1.527, H15 1.091, H16 1.091, H17 1.087
C5: C2 1.520, O6 1.427, H18 1.092, H19 1.097
O6: C5 1.427, C7 1.365
C7: O6 1.365, F8 1.386, H20 1.093, H21 1.086
F8: C7 1.386

SMILES: CC(C)(C)COCF

27
C9H15NOSi
C -3.635 1.612 2.281
C -3.009 1.072 1.024
O -3.648 0.915 -0.005
C -1.592 0.729 1.068
C -0.632 0.801 2.065
C 0.576 0.338 1.506
C 0.342 -0.013 0.178
Si 1.503 -0.718 -1.100
C 0.812 -0.317 -2.788
C 3.177 0.062 -0.852
C 1.626 -2.568 -0.891
N -0.984 0.236 -0.051
H -3.135 2.532 2.583
H -3.524 0.896 3.094
H -4.687 1.808 2.101
H -0.792 1.153 3.070
H 1.527 0.266 2.008
H 0.694 0.758 -2.929
H -0.158 -0.789 -2.950
H 1.482 -0.684 -3.567
H 3.560 -0.148 0.147
H 3.897 -0.331 -1.571
H 3.131 1.144 -0.973
H 1.995 -2.821 0.103
H 0.651 -3.042 -1.015
H 2.308 -3.001 -1.625
H -1.485 0.110 -0.913

Bonds of each atom but hydrogen, with their lengths:
C1: C2 1.505, H13 1.090, H14 1.089, H15 1.085
C2: C1 1.505, O3 1.221, C4 1.459
O3: C2 1.221
C4: C2 1.459, C5 1.386, N12 1.366
C5: C4 1.386, C6 1.409, H16 1.077
C6: C5 1.409, C7 1.393, H17 1.078
C7: C6 1.393, Si8 1.865, N12 1.368
Si8: C7 1.865, C9 1.868, C10 1.863, C11 1.866
C9: Si8 1.868, H18 1.091, H19 1.091, H20 1.091
C10: Si8 1.863, H21 1.090, H22 1.091, H23 1.090
C11: Si8 1.866, H24 1.090, H25 1.091, H26 1.091
N12: C4 1.366, C7 1.368, H27 1.005

Double bond: C2=O3
Aromatic bonds: C4:C5, C4:N12, C5:C6, C6:C7, C7:N12

SMILES: CC(=O)c1ccc([Si](C)(C)C)[nH]1

20
C9H9ClO
Cl -0.897 1.559 3.275
C -0.730 2.227 1.613
C 0.065 1.311 0.741
C 1.440 1.489 0.602
C 2.175 0.637 -0.213
C 1.540 -0.398 -0.888
C 0.169 -0.593 -0.744
C -0.494 -1.722 -1.441
C -1.395 -2.635 -0.729
O -1.910 -1.637 -1.609
C -0.564 0.269 0.066
H -1.740 2.362 1.241
H -0.249 3.193 1.725
H 1.931 2.298 1.127
H 3.239 0.785 -0.329
H 2.112 -1.056 -1.530
H 0.031 -2.109 -2.308
H -1.510 -3.654 -1.074
H -1.579 -2.455 0.323
H -1.635 0.130 0.154

Bonds of each atom but hydrogen, with their lengths:
Cl1: C2 1.799
C2: Cl1 1.799, C3 1.494, H12 1.085, H13 1.085
C3: C2 1.494, C4 1.393, C11 1.392
C4: C3 1.393, C5 1.389, H14 1.082
C5: C4 1.389, C6 1.389, H15 1.080
C6: C5 1.389, C7 1.392, H16 1.083
C7: C6 1.392, C8 1.483, C11 1.392
C8: C7 1.483, C9 1.467, O10 1.428, H17 1.085
C9: C8 1.467, O10 1.427, H18 1.082, H19 1.083
O10: C8 1.428, C9 1.427
C11: C3 1.392, C7 1.392, H20 1.084

Aromatic bonds: C3:C4, C3:C11, C4:C5, C5:C6, C6:C7, C7:C11

SMILES: ClCc1cccc([C@H]2CO2)c1